Computed positions (Å), relaxed molecules. Atoms in no particular order

atom x y z
O1 -1.089 -3.633 -0.142
H2 -1.837 1.700 0.149
H3 -0.334 -3.568 0.446
C4 -1.364 -2.324 -0.632
H5 -0.064 3.273 0.196
H6 -1.640 -1.649 0.180
H7 0.856 0.121 2.045
H8 1.984 -0.478 0.826
C9 -1.466 0.877 -0.444
H10 1.249 3.138 1.368
H11 0.276 -2.506 -2.056
C12 0.413 2.607 0.913
H13 -0.306 2.384 1.704
H14 -2.233 -2.440 -1.278
C15 1.581 0.423 1.286
H16 2.396 0.948 1.785
C17 -0.165 0.564 -0.490
H18 1.664 1.601 -0.492
H19 1.233 -0.356 -1.875
H20 -2.188 0.325 -1.031
C21 0.908 1.330 0.253
C22 -0.199 -1.785 -1.400
C23 0.328 -0.557 -1.309

Bonds of each atom but hydrogen, with their lengths:
O1: H3 0.959, C4 1.425
C4: O1 1.425, H6 1.091, H14 1.089, C22 1.496
C9: H2 1.080, C17 1.339, H20 1.082
C12: H5 1.089, H10 1.090, H13 1.092, C21 1.520
C15: H7 1.092, H8 1.089, H16 1.090, C21 1.531
C17: C9 1.339, C21 1.513, C23 1.473
C21: C12 1.520, C15 1.531, C17 1.513, H18 1.095
C22: C4 1.496, H11 1.084, C23 1.339
C23: C17 1.473, H19 1.086, C22 1.339

Double bonds: C9=C17, C22=C23

SMILES: C=C(/C=C\CO)C(C)C

Atoms in the order of the SMILES: C9, C17, C23, C22, C4, O1, C21, C15, C12

atom x y z
O1 2.095 2.652 1.059
C2 -0.726 1.152 0.457
H3 2.391 -0.960 2.733
F4 -2.530 -2.766 -2.003
F5 -2.630 -1.178 -3.456
H6 -0.893 0.736 -2.910
C7 -1.619 -1.025 -0.107
H8 -0.200 2.396 -1.212
F9 -0.777 -2.214 -3.125
H10 -1.337 -0.316 1.897
C11 -0.603 1.440 -0.905
N12 1.359 -2.956 0.112
H13 -0.692 1.965 2.444
C14 -0.219 2.137 1.480
C15 2.104 -0.199 2.011
C16 -1.860 -1.729 -2.506
C17 1.786 -1.896 0.284
C18 -1.239 -0.084 0.845
H19 -2.004 -1.986 0.199
C20 -0.984 0.508 -1.858
H21 -0.396 3.160 1.157
H22 3.383 -0.556 0.345
C23 -1.489 -0.726 -1.455
H24 1.839 0.163 -0.108
C25 2.311 -0.559 0.556
N26 1.648 0.893 2.459
C27 1.281 1.949 1.607

Bonds of each atom but hydrogen, with their lengths:
O1: C27 1.207
C2: C11 1.398, C14 1.508, C18 1.393
F4: C16 1.333
F5: C16 1.341
C7: C18 1.391, H19 1.080, C23 1.387
F9: C16 1.338
C11: C2 1.398, H8 1.082, C20 1.386
N12: C17 1.156
C14: C2 1.508, H13 1.087, H21 1.087, C27 1.517
C15: H3 1.088, C25 1.513, N26 1.265
C16: F4 1.333, F5 1.341, F9 1.338, C23 1.499
C17: N12 1.156, C25 1.462
C18: C2 1.393, C7 1.391, H10 1.082
C20: H6 1.080, C11 1.386, C23 1.393
C23: C7 1.387, C16 1.499, C20 1.393
C25: C15 1.513, C17 1.462, H22 1.093, H24 1.089
N26: C15 1.265, C27 1.406
C27: O1 1.207, C14 1.517, N26 1.406

Double bonds: O1=C27, C15=N26
Triple bond: N12#C17
Aromatic bonds: C2:C11, C2:C18, C7:C18, C7:C23, C11:C20, C20:C23

SMILES: N#CC/C=N\C(=O)Cc1ccc(C(F)(F)F)cc1

Atoms in the order of the SMILES: N12, C17, C25, C15, N26, C27, O1, C14, C2, C18, C7, C23, C16, F5, F9, F4, C20, C11

atom x y z
H1 -1.506 -1.902 1.659
H2 0.418 -0.874 2.731
C3 0.306 -0.111 0.771
C4 -0.299 -0.320 2.120
H5 -1.332 0.746 -0.517
H6 -0.445 0.654 2.587
C7 0.679 0.399 -1.306
C8 0.752 0.806 -2.736
H9 -2.072 -0.988 2.877
F10 0.819 -0.288 -3.535
C11 -0.316 0.420 -0.394
N12 -1.610 -0.948 1.980
O13 1.810 -0.088 -0.774
H14 1.616 1.432 -2.954
N15 1.558 -0.421 0.554
F16 -0.374 1.481 -3.060

Bonds of each atom but hydrogen, with their lengths:
C3: C4 1.493, C11 1.423, N15 1.308
C4: H2 1.093, C3 1.493, H6 1.090, N12 1.460
C7: C8 1.489, C11 1.350, O13 1.341
C8: C7 1.489, F10 1.356, H14 1.089, F16 1.352
F10: C8 1.356
C11: C3 1.423, H5 1.074, C7 1.350
N12: H1 1.012, C4 1.460, H9 1.010
O13: C7 1.341, N15 1.392
N15: C3 1.308, O13 1.392
F16: C8 1.352

Aromatic bonds: C3:C11, C3:N15, C7:C11, C7:O13, O13:N15

SMILES: NCc1cc(C(F)F)on1

Atoms in the order of the SMILES: N12, C4, C3, C11, C7, C8, F16, F10, O13, N15

atom x y z
H1 -1.588 -2.291 -3.557
C2 0.974 0.707 1.620
C3 0.529 2.862 0.649
H4 0.581 -1.617 -2.787
H5 2.941 0.438 2.418
H6 -0.915 -3.122 0.327
C7 -1.897 -2.393 -2.525
H8 -2.805 -0.182 0.101
C9 0.278 -1.457 -1.754
H10 3.711 2.706 1.799
H11 -0.152 3.546 0.160
H12 -2.536 -2.470 0.004
H13 2.144 4.267 0.681
H14 0.640 -0.274 1.918
C15 1.823 3.269 0.942
H16 1.265 -1.559 -0.095
O17 -1.087 -1.162 0.717
C18 0.084 1.573 0.967
C19 -1.281 1.201 0.591
H20 -2.892 -2.775 -2.339
O21 1.279 -2.035 -0.928
H22 -1.956 2.013 0.357
C23 2.269 1.118 1.913
C24 -1.464 -2.280 -0.091
C25 2.703 2.394 1.571
H26 0.224 -0.379 -1.581
C27 -1.079 -2.067 -1.525
C28 -1.788 -0.029 0.445

Bonds of each atom but hydrogen, with their lengths:
C2: H14 1.078, C18 1.403, C23 1.390
C3: H11 1.082, C15 1.388, C18 1.400
C7: H1 1.082, H20 1.082, C27 1.332
C9: H4 1.088, O21 1.421, H26 1.093, C27 1.505
C15: C3 1.388, H13 1.080, C25 1.391
O17: C24 1.430, C28 1.360
C18: C2 1.403, C3 1.400, C19 1.464
C19: C18 1.464, H22 1.082, C28 1.338
O21: C9 1.421, H16 0.960
C23: C2 1.390, H5 1.081, C25 1.391
C24: H6 1.089, H12 1.093, O17 1.430, C27 1.500
C25: H10 1.080, C15 1.391, C23 1.391
C27: C7 1.332, C9 1.505, C24 1.500
C28: H8 1.084, O17 1.360, C19 1.338

Double bonds: C7=C27, C19=C28
Aromatic bonds: C2:C18, C2:C23, C3:C15, C3:C18, C15:C25, C23:C25

SMILES: C=C(CO)CO/C=C\c1ccccc1

Atoms in the order of the SMILES: C7, C27, C9, O21, C24, O17, C28, C19, C18, C2, C23, C25, C15, C3